Calculated positions (Å) and forces (kcal/mol/Å, ±0.2), distorted molecules. Atoms in the order of the SMILES, hydrogens last

## C=CC/C=C\[Si](C)(C)C

Energy above the relaxed shape: 118.7 kcal/mol

C1: at (0.140, 3.512, -2.129); force (51.3, -357.0, -274.4)
C2: at (0.087, 2.081, -1.884); force (7.3, 115.4, -6.5)
C3: at (-0.018, 1.915, -0.429); force (-5.5, -85.7, 43.1)
C4: at (-1.386, 1.218, -0.154); force (101.5, -150.5, 78.1)
C5: at (-1.487, -0.129, 0.448); force (16.5, 77.2, -51.4)
Si6: at (-0.105, -1.401, 0.771); force (77.3, 110.7, -22.0)
C7: at (0.990, -1.599, -0.784); force (103.7, 56.2, 95.5)
C8: at (1.055, -0.669, 2.144); force (45.0, -70.0, -2.9)
C9: at (-0.783, -2.903, 1.209); force (27.2, -145.9, -82.8)
H10: at (-0.103, 4.286, -1.766); force (-66.1, 228.9, 144.5)
H11: at (0.070, 3.555, -3.357); force (11.6, 16.9, 65.2)
H12: at (0.090, 1.183, -2.663); force (4.0, 56.5, 42.4)
H13: at (0.044, 2.817, 0.188); force (-0.7, 3.0, -16.0)
H14: at (0.860, 1.255, -0.064); force (-35.9, 16.5, -6.9)
H15: at (-2.242, 1.714, -0.237); force (-76.0, 52.9, -16.5)
H16: at (-2.492, -0.525, 0.591); force (-2.8, 8.3, -0.2)
H17: at (1.838, -2.303, -0.715); force (-16.9, -6.9, 8.3)
H18: at (0.420, -1.838, -1.526); force (-76.4, -36.1, -109.5)
H19: at (1.607, -0.689, -1.094); force (-29.3, -14.3, 12.4)
H20: at (0.573, -0.631, 3.092); force (-16.1, 13.7, 16.8)
H21: at (1.534, 0.276, 1.880); force (-2.7, -4.1, 3.0)
H22: at (1.942, -1.490, 2.450); force (-45.6, 47.1, -28.9)
H23: at (-0.037, -3.782, 1.426); force (-21.4, 42.2, -10.7)
H24: at (-1.348, -2.881, 2.016); force (-68.3, 4.3, 85.3)
H25: at (-1.401, -3.354, 0.328); force (18.4, 20.8, 34.1)

## CC#CCC(=S)OCOc1ccccc1

Energy above the relaxed shape: 269.2 kcal/mol

C1: at (0.878, -3.468, 0.034); force (-314.2, 596.2, -585.7)
C2: at (-0.394, -2.583, 0.282); force (84.9, -86.8, 10.5)
C3: at (-1.544, -2.435, 0.597); force (-74.9, 88.1, 47.3)
C4: at (-2.776, -1.590, 1.100); force (-51.9, -131.1, -48.3)
C5: at (-2.970, -0.218, 0.525); force (196.1, -97.6, 165.3)
S6: at (-3.958, 0.487, -0.260); force (-184.5, 90.2, -145.7)
O7: at (-1.905, 0.427, 1.120); force (24.4, 37.1, -71.7)
C8: at (-1.605, 1.752, 0.347); force (-108.3, 55.5, 213.6)
O9: at (-0.528, 2.282, 0.973); force (89.5, -47.2, -109.5)
C10: at (0.635, 1.808, -0.014); force (19.3, 1.3, 77.1)
C11: at (1.855, 2.387, 0.457); force (-21.1, 83.5, 29.7)
C12: at (3.055, 2.108, -0.152); force (-50.5, -59.7, -79.8)
C13: at (2.989, 1.178, -1.274); force (86.9, -50.5, 14.7)
C14: at (1.896, 0.368, -1.418); force (-77.1, -41.9, -71.2)
C15: at (0.618, 0.659, -0.893); force (86.2, 129.9, 72.1)
H16: at (1.196, -3.955, 0.530); force (285.7, -444.1, 462.8)
H17: at (0.625, -3.735, -1.081); force (19.5, -17.9, 54.9)
H18: at (1.607, -2.406, -0.406); force (-25.6, -78.9, 43.3)
H19: at (-3.014, -1.656, 2.195); force (21.7, 7.2, -22.0)
H20: at (-3.588, -2.366, 0.638); force (22.9, 50.7, 24.9)
H21: at (-2.461, 2.446, 0.935); force (34.3, -37.7, -53.4)
H22: at (-1.730, 1.822, -0.663); force (2.3, -16.8, -61.5)
H23: at (1.794, 3.366, 1.245); force (0.5, -73.8, -48.0)
H24: at (3.997, 2.499, -0.090); force (43.9, 35.2, 27.7)
H25: at (4.054, 0.660, -1.787); force (-72.4, 49.9, 34.0)
H26: at (1.680, -0.449, -2.230); force (39.2, 29.1, 33.7)
H27: at (-0.206, 0.134, -0.751); force (-76.8, -69.8, -14.8)